Calculated geometry (gas phase, Å, at the energy minimum)

**CO/C(CC(F)F)=N\CCCO, C7H13F2NO2**

Rotational constants (GHz): 1.290, 0.547, 0.460

25
CO/C(CC(F)F)=N\CCCO C7H13F2NO2
C -0.6137 2.2358 1.3199
O -0.2859 0.8629 1.1165
C -0.8030 0.1969 0.0360
C -1.6069 0.9925 -0.9555
C -1.8127 0.2366 -2.2436
F -2.7186 0.9151 -3.0033
F -0.6536 0.2089 -2.9474
N -0.6272 -1.0411 -0.1292
C 0.1561 -1.8026 0.8334
C 1.5707 -2.0358 0.3103
C 2.3711 -0.7564 0.1361
O 2.5237 -0.0360 1.3493
H -1.6911 2.3865 1.3412
H -0.1633 2.8677 0.5567
H -0.1979 2.4945 2.2876
H -2.5859 1.2321 -0.5384
H -1.1175 1.9329 -1.2063
H -2.1577 -0.7827 -2.1093
H 0.1939 -1.3239 1.8135
H -0.3363 -2.7664 0.9526
H 2.0923 -2.6886 1.0120
H 1.5146 -2.5493 -0.6518
H 1.9078 -0.1262 -0.6297
H 3.3766 -0.9966 -0.2040
H 1.6644 0.3431 1.5533

**C#C[C@@]1(C=O)C[C@](Cl)(CC)C1, C9H11ClO**

Rotational constants (GHz): 1.370, 0.733, 0.546

22
C#C[C@@]1(C=O)C[C@](Cl)(CC)C1 C9H11ClO
C -1.0651 3.4189 -1.5908
C -0.6743 2.4735 -0.9524
C -0.1825 1.3489 -0.1755
C 0.9758 1.8136 0.6874
O 1.1170 1.5254 1.8482
C -1.2267 0.4820 0.5717
C -0.6045 -0.7882 -0.0439
Cl -1.8021 -1.8190 -0.8919
C 0.1951 -1.6292 0.9340
C 1.0115 -2.7360 0.2864
C 0.2308 0.0833 -1.0062
H -1.4217 4.2438 -2.1563
H 1.7188 2.4323 0.1546
H -2.2353 0.6726 0.2197
H -1.1741 0.5438 1.6564
H 0.8492 -0.9468 1.4814
H -0.5013 -2.0473 1.6631
H 1.5918 -3.2667 1.0388
H 0.3681 -3.4539 -0.2178
H 1.7105 -2.3363 -0.4489
H -0.1785 0.1211 -2.0106
H 1.2975 -0.1357 -1.0473

**C#C[C@@]1(C=O)C[C@@](Cl)(CC)C1, C9H11ClO**

Rotational constants (GHz): 1.311, 0.754, 0.546

22
C#C[C@@]1(C=O)C[C@@](Cl)(CC)C1 C9H11ClO
C -1.3001 2.0910 1.8277
C -0.4851 1.7116 1.0238
C 0.5206 1.3012 0.0574
C 1.5093 2.4311 -0.1626
O 2.6906 2.2623 -0.3158
C 1.1437 -0.0990 0.2881
C 0.2105 -0.6707 -0.7949
Cl 1.0244 -1.7037 -2.0117
C -1.0231 -1.3780 -0.2618
C -0.7313 -2.6891 0.4502
C -0.0749 0.7579 -1.2918
H -2.0213 2.4146 2.5368
H 1.0609 3.4384 -0.2055
H 1.0477 -0.5145 1.2875
H 2.1847 -0.0873 -0.0247
H -1.5168 -0.6835 0.4232
H -1.7057 -1.5436 -1.0975
H -0.2868 -3.4119 -0.2304
H -1.6500 -3.1152 0.8490
H -0.0441 -2.5434 1.2834
H 0.5605 1.0292 -2.1317
H -1.1138 1.0025 -1.4988

**O=C(O)NOC(F)(F)F, C2H2F3NO3**

Rotational constants (GHz): 3.732, 0.999, 0.922

11
O=C(O)NOC(F)(F)F C2H2F3NO3
O 1.1789 1.9802 -1.3962
C 0.9027 1.1386 -0.5855
O 1.7414 0.5869 0.2906
N -0.3670 0.5738 -0.5301
O -0.7268 0.0347 0.7167
C -0.9886 -1.3019 0.5712
F -2.0066 -1.5172 -0.2521
F -1.3023 -1.7409 1.7717
F 0.0533 -1.9732 0.1139
H 2.5977 1.0006 0.1323
H -1.0828 1.2184 -0.8325

**CC(=O)OC/N=C/CF, C5H8FNO2**

Rotational constants (GHz): 4.060, 0.629, 0.555

17
CC(=O)OC/N=C/CF C5H8FNO2
C 2.6188 -1.5638 0.3472
C 1.3707 -1.2833 1.1274
O 1.1174 -1.7035 2.2257
O 0.5426 -0.4677 0.4421
C -0.6626 -0.1168 1.1391
N -1.5211 0.7115 0.3553
C -1.2091 1.0199 -0.8328
C -2.1538 1.8410 -1.6501
F -1.4290 2.7209 -2.4385
H 3.2081 -0.6510 0.2784
H 2.3691 -1.8744 -0.6643
H 3.1934 -2.3323 0.8511
H -1.1978 -1.0250 1.4096
H -0.4028 0.4127 2.0537
H -0.2874 0.7021 -1.3183
H -2.8230 2.4069 -1.0075
H -2.7336 1.2028 -2.3182

**CC(=O)OC/N=C\CF, C5H8FNO2**

Rotational constants (GHz): 3.464, 0.832, 0.730

17
CC(=O)OC/N=C\CF C5H8FNO2
C -1.5178 -0.7702 2.5390
C -0.7285 -0.1877 1.4087
O 0.4586 0.0173 1.4110
O -1.5263 0.0893 0.3558
C -0.8369 0.5645 -0.7975
N -0.2462 -0.5614 -1.4845
C 0.9857 -0.5024 -1.7846
C 1.9610 0.6053 -1.4885
F 3.2132 0.2040 -1.9164
H -1.9367 -1.7239 2.2242
H -0.8708 -0.9124 3.3964
H -2.3461 -0.1121 2.7905
H -0.1320 1.3362 -0.4866
H -1.6087 0.9898 -1.4324
H 1.4211 -1.3544 -2.3018
H 1.7079 1.5241 -2.0175
H 2.0027 0.7940 -0.4157